# Geometry and vibrations (calculated, isolated molecules, Å, at the energy minimum)

## C=CO[C@H](/C=C/c1ccc(F)cc1)CCO, C13H15FO2

31
C=CO[C@H](/C=C/c1ccc(F)cc1)CCO
H 0.417 -2.767 3.225
H -0.289 -0.634 4.883
C -0.567 0.718 -0.533
C 1.547 2.756 -2.921
C -0.384 -1.173 3.942
H 2.578 3.005 -3.123
C -0.789 3.002 -3.507
O 0.364 -2.362 4.096
H -1.448 -1.397 3.796
C 0.112 -0.296 2.800
C -0.274 -2.831 0.226
H 1.304 0.135 0.266
H -0.287 0.713 2.915
H -1.031 -2.324 -0.359
H -1.642 0.595 -0.429
C 0.224 0.066 0.325
C 1.193 1.919 -1.875
O 0.197 -2.138 1.303
C -1.124 2.159 -2.454
H 1.973 1.509 -1.250
H 1.201 -0.230 2.847
H -2.165 1.927 -2.273
C 0.546 3.284 -3.720
C -0.147 1.604 -1.624
C 0.167 -4.049 -0.071
H 0.933 -4.530 0.518
C -0.305 -0.794 1.427
H -1.540 3.433 -4.152
H -0.250 -4.569 -0.917
H -1.400 -0.832 1.371
F 0.886 4.097 -4.731

Vibrational wavenumbers, cm⁻¹: 10, 27, 42, 48, 68, 89, 107, 144, 182, 190, 223, 266, 321, 346, 385, 418, 422, 439, 483, 496, 503, 528, 563, 592, 647, 699, 723, 784, 820, 826, 836, 856, 868, 870, 908, 954, 956, 964, 975, 993, 1014, 1032, 1090, 1109, 1114, 1128, 1143, 1179, 1201, 1212, 1234, 1258, 1272, 1287, 1318, 1323, 1333, 1340, 1350, 1380, 1391, 1410, 1438, 1449, 1456, 1470, 1519, 1552, 1637, 1657, 1698, 1707, 2988, 3006, 3044, 3096, 3098, 3131, 3158, 3167, 3180, 3182, 3197, 3217, 3218, 3275, 3802
Zero-point energy: 6.883 eV
Entropy at 298.15 K (vibrations below 60 cm^-1 counted as 60): 540.0 J/(mol K)
Rotational constants (GHz): 1.194, 0.180, 0.169

## C=CO[C@H](/C=C\c1ccc(F)cc1)CCO, C13H15FO2

31
C=CO[C@H](/C=C\c1ccc(F)cc1)CCO
H -1.723 2.521 0.483
C 2.270 1.584 -1.502
H 0.063 -0.770 0.090
F 4.114 3.010 -1.226
H 1.208 -3.052 -1.935
H -0.548 -1.858 4.411
O 0.622 -2.299 -1.854
C 0.967 1.243 -1.154
H -0.624 -3.439 -0.638
C 2.856 2.677 -0.894
C 0.259 1.983 -0.201
C -0.751 -1.480 2.375
C 0.884 3.099 0.369
H 0.344 3.694 1.094
C -0.677 -2.768 -1.498
C -1.677 0.454 0.346
C 2.185 3.450 0.036
H -1.460 -0.843 -1.978
C -1.115 1.663 0.218
H 2.676 4.303 0.481
H -1.873 -2.829 3.535
O -1.363 -1.763 1.194
C -1.505 -1.552 -1.151
H 0.033 -0.732 2.327
H 2.820 1.017 -2.239
H -1.131 -3.304 -2.334
H -2.550 -1.838 -1.015
C -1.082 -2.095 3.506
H 0.508 0.402 -1.651
H -2.706 0.395 0.682
C -1.023 -0.873 0.121

Vibrational wavenumbers, cm⁻¹: 23, 38, 44, 52, 74, 100, 114, 134, 181, 206, 225, 259, 307, 327, 358, 411, 427, 430, 462, 499, 508, 525, 576, 634, 676, 705, 718, 753, 782, 818, 833, 845, 851, 868, 923, 937, 963, 969, 984, 999, 1032, 1050, 1058, 1100, 1107, 1119, 1134, 1179, 1191, 1207, 1228, 1252, 1264, 1269, 1300, 1320, 1331, 1336, 1343, 1382, 1409, 1429, 1440, 1450, 1458, 1471, 1529, 1551, 1634, 1655, 1692, 1698, 3025, 3052, 3065, 3075, 3105, 3144, 3156, 3164, 3176, 3182, 3209, 3216, 3222, 3275, 3862
Zero-point energy: 6.887 eV
Entropy at 298.15 K (vibrations below 60 cm^-1 counted as 60): 537.8 J/(mol K)
Rotational constants (GHz): 0.744, 0.285, 0.245